Acidities (calculated, isolated molecules, 298.15 K, ±0.5 kcal/mol):

C=CCOC=CC(=O)O:

ion formed	atom	deprotonation enthalpy (kcal/mol)
C=CCOC=CC(=O)[O-]	O	344.9

C=CCOC=CS:

ion formed	atom	deprotonation enthalpy (kcal/mol)
C=CCOC=C[S-]	S	347.0

C=CCOC=CS(C)=O:

ion formed	atom	deprotonation enthalpy (kcal/mol)
C=CCOC=CS([CH2-])=O	C	372.4

C=COC(C#N)C=C:

ion formed	atom	deprotonation enthalpy (kcal/mol)
C=CO[C-](C#N)C=C	C	350.0

C=COC(C=C)C(=O)O:

ion formed	atom	deprotonation enthalpy (kcal/mol)
C=COC(C=C)C(=O)[O-]	O	334.5
C=CO[C-](C=C)C(=O)O	C	348.2

C=COC(C=C)C(C)=O:

ion formed	atom	deprotonation enthalpy (kcal/mol)
C=CO[C-](C=C)C(C)=O	C	348.8
C=COC(C=C)C([CH2-])=O	C	361.0